Deprotonation enthalpies of COc1ccc(C=NOC(=O)CC2CC2)cc1 (calculated, isolated molecules, 298.15 K, from a machine-learned potential, ±0.03 eV)

ion formed: atom, deprotonation enthalpy (eV)
COc1ccc(C=NOC(=O)[CH-]C2CC2)cc1: C, 15.779